**Conformers of COc1cccc(CN[C@H]2CC[C@@H](C(F)(F)F)N[C@@]2(N)C#N)c1, calculated (isolated molecules, atoms numbered as in the SMILES, hydrogens last, machine-learned potential, ±0.1 kcal/mol)**

conformer,shape,relative energy (kcal/mol)
1,C1-O2-C3-C4 -1°; C6-C7-C8-N9 -67°; C7-C8-N9-C10 -60°; C8-N9-C10-C11 132°; C12-C13-C14-F15 -53°; N9 on C10 axial; C14 on C13 equatorial; N20 on C19 axial; C21 on C19 equatorial,0.00
2,C1-O2-C3-C4 -1°; C6-C7-C8-N9 -68°; C7-C8-N9-C10 -54°; C8-N9-C10-C11 136°; C12-C13-C14-F15 67°; N9 on C10 axial; C14 on C13 equatorial; N20 on C19 axial; C21 on C19 equatorial,0.02
3,C1-O2-C3-C4 180°; C6-C7-C8-N9 -81°; C7-C8-N9-C10 -180°; C8-N9-C10-C11 132°; C12-C13-C14-F15 -53°; N9 on C10 axial; C14 on C13 equatorial; N20 on C19 axial; C21 on C19 equatorial,0.86
4,C1-O2-C3-C4 178°; C6-C7-C8-N9 -72°; C7-C8-N9-C10 -46°; C8-N9-C10-C11 146°; C12-C13-C14-F15 67°; N9 on C10 axial; C14 on C13 equatorial; N20 on C19 axial; C21 on C19 equatorial,2.59
5,C1-O2-C3-C4 0°; C6-C7-C8-N9 -45°; C7-C8-N9-C10 -93°; C8-N9-C10-C11 75°; C12-C13-C14-F15 -65°; N9 on C10 axial; C14 on C13 equatorial; N20 on C19 axial; C21 on C19 equatorial,4.06